Calculated positions (Å), a molecule relaxed and distorted. Atoms in the order of the SMILES, hydrogens last

## O=C(O)C/C=C\B(O)O

Relaxed:
atom,x (Å),y (Å),z (Å)
O1,0.530,1.779,-1.149
C2,1.270,1.386,-0.278
O3,2.579,1.668,-0.268
C4,0.838,0.514,0.870
C5,0.682,-0.909,0.389
C6,-0.453,-1.427,-0.097
B7,-1.843,-0.694,-0.235
O8,-1.984,0.591,-0.624
O9,-3.002,-1.362,0.046
H10,2.754,2.197,-1.059
H11,-0.113,0.903,1.228
H12,1.576,0.572,1.666
H13,1.578,-1.517,0.444
H14,-0.400,-2.473,-0.391
H15,-1.163,1.023,-0.897
H16,-2.849,-2.254,0.355

5.7 kcal/mol higher:
atom,x (Å),y (Å),z (Å)
O1,0.527,1.787,-1.157
C2,1.251,1.398,-0.246
O3,2.592,1.669,-0.278
C4,0.829,0.464,0.865
C5,0.711,-0.912,0.382
C6,-0.435,-1.416,-0.110
B7,-1.840,-0.731,-0.232
O8,-1.969,0.590,-0.626
O9,-3.048,-1.349,0.059
H10,2.732,2.220,-1.048
H11,-0.107,0.888,1.239
H12,1.593,0.574,1.681
H13,1.614,-1.505,0.428
H14,-0.394,-2.448,-0.400
H15,-1.146,1.003,-0.861
H16,-2.861,-2.282,0.353